Electron affinities of radicals, computed (gas phase, 298.15 K, ±0.5 kcal/mol)

radical: anion, electron affinity (kcal/mol)
[CH2]C(=O)OC1CCC(CO)C1: [CH2-]C(=O)OC1CCC(CO)C1, 44.1
CC(=O)OC1CCC(C[O])C1: CC(=O)OC1CCC(C[O-])C1, 51.3